Conformers of CO[C@@](O)(CSC)[S@@](C)=O (computed, isolated molecules, atoms numbered as in the SMILES, hydrogens last, ±0.4 kJ/mol):

| conformer | shape | energy above the lowest (kJ/mol) |
| --- | --- | --- |
| 1 | C1-O2-C3-O4 -61°; O2-C3-O4-H14 -88°; O2-C3-C5-S6 48°; C3-C5-S6-C7 161°; O2-C3-S8-C9 -15°; hydrogen bond O4-H···O10 1.84 Å | 0.00 |
| 2 | C1-O2-C3-O4 -65°; O2-C3-O4-H14 -143°; O2-C3-C5-S6 46°; C3-C5-S6-C7 167°; O2-C3-S8-C9 44°; hydrogen bond O4-H···O10 1.88 Å | 1.31 |
| 3 | C1-O2-C3-O4 -49°; O2-C3-O4-H14 -143°; O2-C3-C5-S6 56°; C3-C5-S6-C7 -81°; O2-C3-S8-C9 44°; hydrogen bond O4-H···O10 1.86 Å | 1.88 |
| 4 | C1-O2-C3-O4 32°; O2-C3-O4-H14 -100°; O2-C3-C5-S6 63°; C3-C5-S6-C7 115°; O2-C3-S8-C9 -13°; hydrogen bond O4-H···O10 1.80 Å | 2.22 |
| 5 | C1-O2-C3-O4 46°; O2-C3-O4-H14 83°; O2-C3-C5-S6 -79°; C3-C5-S6-C7 80°; O2-C3-S8-C9 169° | 3.57 |